**Calculated proton affinities (gas phase, 298.15 K, machine-learned potential, ±1.8 kJ/mol)**

**CSC1CN1[SiH3]**

| ion formed | atom | proton affinity (kJ/mol) |
| --- | --- | --- |
| CSC1C[NH+]1[SiH3] | N | 927.6 |
| C[SH+]C1CN1[SiH3] | S | 839.1 |

**CSN1CC1**

| ion formed | atom | proton affinity (kJ/mol) |
| --- | --- | --- |
| CS[NH+]1CC1 | N | 909.7 |
| C[SH+]N1CC1 | S | 838.5 |

**CSN1CC1C(C)=O**

| ion formed | atom | proton affinity (kJ/mol) |
| --- | --- | --- |
| CS[NH+]1CC1C(C)=O | N | 917.3 |
| CSN1CC1C(C)=[OH+] | O | 863.8 |
| C[SH+]N1CC1C(C)=O | S | 854.5 |

**CSN1CC1S**

| ion formed | atom | proton affinity (kJ/mol) |
| --- | --- | --- |
| CS[NH+]1CC1S | N | 909.2 |
| C[SH+]N1CC1S | S | 855.8 |